# Electron affinities of radicals, calculated (isolated molecules, 298.15 K, ±2 kJ/mol)

radical: anion, electron affinity (kJ/mol)
[CH2]S(=O)(=O)c1ccccc1S: [CH2-]S(=O)(=O)c1ccccc1S, 252.9
CS(=O)(=O)c1ccccc1[S]: CS(=O)(=O)c1ccccc1[S-], 293.3